**Calculated bond dissociation enthalpy by substituent (gas phase, 298.15 K, machine-learned potential, ±2 kJ/mol)**

substituent	molecule	product	bond dissociation enthalpy (kJ/mol)
carbamoyl	CC(C)(C)CCCC(N)=O	CC(C)(C)C[CH]CC(N)=O + [H]	411
acetamido	CC(=O)NCCCC(C)(C)C	CC(=O)NC[CH]CC(C)(C)C + [H]	412
methoxycarbonyl	COC(=O)CCCC(C)(C)C	COC(=O)C[CH]CC(C)(C)C + [H]	414
tert-butyl	CC(C)(C)CCCC(C)(C)C	CC(C)(C)C[CH]CC(C)(C)C + [H]	408
mercapto	CC(C)(C)CCCS	CC(C)(C)C[CH]CS + [H]	406
2-oxopropyl	CC(=O)CCCCC(C)(C)C	CC(=O)CC[CH]CC(C)(C)C + [H]	410
trifluoromethyl	CC(C)(C)CCCC(F)(F)F	CC(C)(C)C[CH]CC(F)(F)F + [H]	414
phenyl	CC(C)(C)CCCc1ccccc1	CC(C)(C)C[CH]Cc1ccccc1 + [H]	411
benzyl	CC(C)(C)CCCCc1ccccc1	CC(C)(C)C[CH]CCc1ccccc1 + [H]	412
bromo	CC(C)(C)CCCBr	CC(C)(C)C[CH]CBr + [H]	399
allyl	C=CCCCCC(C)(C)C	C=CCC[CH]CC(C)(C)C + [H]	412
aminomethyl	CC(C)(C)CCCCN	CC(C)(C)C[CH]CCN + [H]	410
hydroxy	CC(C)(C)CCCO	CC(C)(C)C[CH]CO + [H]	411
acetyl	CC(=O)CCCC(C)(C)C	CC(=O)C[CH]CC(C)(C)C + [H]	410
hydroxymethyl	CC(C)(C)CCCCO	CC(C)(C)C[CH]CCO + [H]	409
ethyl	CCCCCC(C)(C)C	CCC[CH]CC(C)(C)C + [H]	411
fluoro	CC(C)(C)CCCF	CC(C)(C)C[CH]CF + [H]	415
phenoxy	CC(C)(C)CCCOc1ccccc1	CC(C)(C)C[CH]COc1ccccc1 + [H]	418
amino	CC(C)(C)CCCN	CC(C)(C)C[CH]CN + [H]	413
cyclopropyl	CC(C)(C)CCCC1CC1	CC(C)(C)C[CH]CC1CC1 + [H]	411
chloro	CC(C)(C)CCCCl	CC(C)(C)C[CH]CCl + [H]	408
isopropyl	CC(C)CCCC(C)(C)C	CC(C)C[CH]CC(C)(C)C + [H]	410
acetoxy	CC(=O)OCCCC(C)(C)C	CC(=O)OC[CH]CC(C)(C)C + [H]	411
ethynyl	C#CCCCC(C)(C)C	C#CC[CH]CC(C)(C)C + [H]	416
cyano	CC(C)(C)CCCC#N	CC(C)(C)C[CH]CC#N + [H]	418
carboxy	CC(C)(C)CCCC(=O)O	CC(C)(C)C[CH]CC(=O)O + [H]	414
cyanomethyl	CC(C)(C)CCCCC#N	CC(C)(C)C[CH]CCC#N + [H]	411
methoxy	COCCCC(C)(C)C	COC[CH]CC(C)(C)C + [H]	415
methyl	CCCCC(C)(C)C	CC[CH]CC(C)(C)C + [H]	411
vinyl	C=CCCCC(C)(C)C	C=CC[CH]CC(C)(C)C + [H]	412
methylthio	CSCCCC(C)(C)C	CSC[CH]CC(C)(C)C + [H]	404
dimethylamino	CN(C)CCCC(C)(C)C	CN(C)C[CH]CC(C)(C)C + [H]	410
methylsulfonyl	CC(C)(C)CCCS(C)(=O)=O	CC(C)(C)C[CH]CS(C)(=O)=O + [H]	407
formyl	CC(C)(C)CCCC=O	CC(C)(C)C[CH]CC=O + [H]	412
methoxymethyl	COCCCCC(C)(C)C	COCC[CH]CC(C)(C)C + [H]	411
nitro	CC(C)(C)CCC[N+](=O)[O-]	CC(C)(C)C[CH]C[N+](=O)[O-] + [H]	412
H	CCCC(C)(C)C	C[CH]CC(C)(C)C + [H]	411